**Bonds broken and formed, computed (isolated molecules, 298.15 K, bond dissociation enthalpies in kcal/mol, ±0.5 kcal/mol)**

CC(=O)c1ncccc1C + S (hydrogen sulfide) -> Cc1cccnc1S + CC=O (acetaldehyde): ΔH 8.1 kcal/mol
  broken: C-C in CC(=O)c1ncccc1C 91.9, S-H in S (hydrogen sulfide) 90.9
  formed: C-S in Cc1cccnc1S 85.6, C-H in CC=O (acetaldehyde) 89.1